Geometry and vibrations of N#CCC(=O)/C=C(/N)O, C5H6N2O2 (computed, gas phase, Å, at the energy minimum)

15
N#CCC(=O)/C=C(/N)O C5H6N2O2
H -2.29 1.71 -0.41
C 0.41 -0.02 0.06
H -0.86 -1.65 1.07
C -1.56 1.17 -1.02
C -0.58 2.11 -1.56
C -0.97 0.06 -0.16
N 2.18 -1.26 1.12
O -1.81 -0.74 0.32
H 1.10 0.69 -0.38
C 0.88 -1.06 0.85
H 2.87 -0.61 0.80
H 2.44 -2.00 1.74
N 0.21 2.84 -1.98
H -2.11 0.70 -1.84
O 0.08 -1.94 1.38

Harmonic vibrations (cm^-1): 47, 114, 134, 158, 177, 250, 349, 356, 419, 507, 512, 560, 584, 668, 740, 766, 944, 948, 990, 1020, 1062, 1075, 1204, 1229, 1293, 1316, 1437, 1457, 1541, 1628, 1641, 1717, 2300, 2665, 3076, 3123, 3240, 3628, 3766
Zero-point energy: 69.5 kcal/mol
Entropy at 298.15 K (vibrations below 60 cm^-1 counted as 60): 393.3 J/(mol K)
Rotational constants (GHz): 2.972, 1.025, 0.765